Calculated positions (bohr) and forces (hartree/bohr, ±0.00018), a distorted molecule. Atoms in the order of the SMILES, hydrogens last

# N#CC/N=C\C=C\C=O

Energy above the relaxed shape: 0.2059 hartree

Positions:
N1 -2.566 3.117 4.372
C2 -3.294 3.033 2.350
C3 -3.622 2.299 -0.527
N4 -3.914 -0.238 -1.156
C5 -2.105 -1.349 -1.077
C6 0.654 -0.792 -0.327
C7 2.911 -2.499 -0.672
C8 5.525 -1.296 0.267
O9 7.018 -2.573 -0.122
H10 -5.407 3.205 -0.600
H11 -2.082 3.384 -1.474
H12 -1.907 -3.655 -1.522
H13 0.839 1.111 0.427
H14 2.484 -4.105 -1.139
H15 5.740 0.560 0.920

Forces:
N1 0.0090 0.0105 0.0500
C2 0.0094 -0.0429 -0.0777
C3 -0.0113 0.0831 0.0566
N4 -0.2146 0.1258 -0.0040
C5 0.2965 -0.2604 0.0023
C6 0.0430 -0.0309 -0.0172
C7 -0.0712 0.2994 0.0977
C8 -0.3039 0.1275 0.0083
O9 0.3199 -0.2227 -0.0531
H10 -0.0165 0.0146 -0.0301
H11 -0.0164 -0.0107 0.0005
H12 -0.0234 0.0519 0.0025
H13 0.0156 -0.0026 0.0016
H14 -0.0241 -0.1834 -0.0556
H15 -0.0120 0.0408 0.0180

Bond to hydrogen, length, relaxed length, force on H away from its neighbour:
C3–H10 2.003 2.053 0.0224
C3–H11 2.108 2.064 -0.0177
C5–H12 2.357 2.056 -0.0532
C6–H13 2.055 2.048 -0.0004
C7–H14 1.726 2.047 0.1916
C8–H15 1.979 2.086 0.0429